**Computed bond dissociation enthalpy by substituent (gas phase, 298.15 K, machine-learned potential, ±0.02 eV)**

substituent,molecule,product,bond dissociation enthalpy (eV)
aminomethyl,CS(=O)(=O)c1ccc(CN)cc1,CS(=O)(=O)c1[c]cc(CN)cc1 + [H],4.945
H,methylsulfonylbenzene (CS(=O)(=O)c1ccccc1),CS(=O)(=O)c1[c]cccc1 + [H],4.963
bromo,CS(=O)(=O)c1ccc(Br)cc1,CS(=O)(=O)c1[c]cc(Br)cc1 + [H],4.969
hydroperoxy,CS(=O)(=O)c1ccc(OO)cc1,CS(=O)(=O)c1[c]cc(OO)cc1 + [H],4.972
trifluoromethyl,CS(=O)(=O)c1ccc(C(F)(F)F)cc1,CS(=O)(=O)c1[c]cc(C(F)(F)F)cc1 + [H],4.987